Heats of reaction (calculated, gas phase, 298.15 K, machine-learned potential, ±3 kJ/mol)

reaction: type; ΔH (kJ/mol); ΔG (kJ/mol)
- O=CCc1ccco1 + ClCl = O=CCc1ccc(Cl)o1 + Cl: chlorination of the aromatic ring; -109.7; -107.6
- O=CCc1ccco1 + C = CC=O + Cc1ccco1: exchange of groups with methane; 2.4; -4.9
- O=CCc1ccco1 + OO = O=C(O)Cc1ccco1 + O: oxidation of the C(=O)-H group with hydrogen peroxide; -367.6; -360.6
- O=CCc1ccco1 + [H][H] = OCCc1ccco1: hydrogenation of the C=O bond; -79.8; -41.2
- O=CCc1ccco1 + CO = COC(O)Cc1ccco1: addition of methanol to the carbonyl group; -56.4; 0.3
- O=CCc1ccco1 + O[N+](=O)[O-] = O=CCc1cc([N+](=O)[O-])co1 + O: nitration of the aromatic ring with nitric acid; -111.3; -105.1
- O=CCc1ccco1 + NO = ON=CCc1ccco1 + O: oxime formation; -55.8; -48.4
- O=CCc1ccco1 + ClCl = O=CCc1cc(Cl)co1 + Cl: chlorination of the aromatic ring; -107.7; -105.4
- O=CCc1cccs1 + OO = O=C(O)Cc1cccs1 + O: oxidation of the C(=O)-H group with hydrogen peroxide; -367.0; -359.9
- O=CCc1cccs1 + CO = COC(O)Cc1cccs1: addition of methanol to the carbonyl group; -59.0; -2.8
- O=CCc1cccs1 + O[N+](=O)[O-] = O=CCc1ccc([N+](=O)[O-])s1 + O: nitration of the aromatic ring with nitric acid; -108.5; -102.3
- O=CCc1cccs1 + ClCl = O=CCc1ccc(Cl)s1 + Cl: chlorination of the aromatic ring; -105.3; -103.3
- O=CCc1cccs1 + C#N = N#CC(O)Cc1cccs1: addition of hydrogen cyanide to the carbonyl group; -63.1; -13.5
- O=CCc1cccs1 + ClCl = O=CC(Cl)c1cccs1 + Cl: chlorination of a saturated carbon; -112.2; -108.8
- O=CCc1cccs1 + O = OC(O)Cc1cccs1: hydration of the carbonyl group; -38.7; 12.2
- O=CCc1cccs1 + C = C=O + CCc1cccs1: exchange of groups with methane; 39.6; 35.9
- C#CC(=S)CC(=O)OC + ClCl = C#CC(=S)CC(=O)OCCl + Cl: chlorination of a saturated carbon; -116.5; -113.0
- C#CC(=S)CC(=O)OC + C = C#CC(C)=S + COC(C)=O: exchange of groups with methane; -3.5; -15.3
- C#CC(=S)CC(=O)OC + O = C#CC(=S)CC(=O)O + CO: hydrolysis of the C(=O)-O bond; 21.7; 16.3
- C#CC(=S)CC(=O)OC + C = C#C + COC(=O)CC(C)=S: exchange of groups with methane; 15.9; 15.5
- C#CC(=S)CC(=O)OC + [H][H] = C=CC(=S)CC(=O)OC: hydrogenation of the C#C bond to C=C; -189.3; -150.1
- C#CC(=S)CC(=O)OC + ClCl = C#CC(=S)C(Cl)C(=O)OC + Cl: chlorination of a saturated carbon; -98.1; -95.3
- C#CC(=S)CCCl = C#CC(=S)C=C + Cl: loss of hydrogen chloride; 44.4; 0.9
- C#CC(=S)CCCl + O = C#CC(=S)CCO + Cl: exchange of chlorine for hydroxyl; 22.0; 23.6
- C#CC(=S)CCCl + C = C#CC + S=CCCCl: exchange of groups with methane; 22.8; 16.3
- C#CC(=S)CCCl + ClCl = C#CC(=S)C(Cl)CCl + Cl: chlorination of a saturated carbon; -114.7; -112.1
- C#CC(=S)CCCl + ClCl = C#CC(=S)CC(Cl)Cl + Cl: chlorination of a saturated carbon; -111.0; -108.4
- C#CC(=S)CCCl + C = C#CC=S + CCCCl: exchange of groups with methane; 28.0; 19.3
- C#CC(=S)CCCl + [H][H] = C=CC(=S)CCCl: hydrogenation of the C#C bond to C=C; -184.8; -147.8